**Enthalpies of homolysis, calculated (isolated molecules, 298.15 K, ±0.02 eV)**

C=CC(CO)OC=CC(C)C:

bond: radicals formed | enthalpy of homolysis (eV)
C-H: [CH]=CC(CO)OC=CC(C)C + hydrogen atom, [H] | 4.825
C-H: C=CC(CO)OC=[C]C(C)C + hydrogen atom, [H] | 4.824
C-H: C=[C]C(CO)OC=CC(C)C + hydrogen atom, [H] | 4.767
C-H: C=CC(CO)O[C]=CC(C)C + hydrogen atom, [H] | 4.692
O-H: C=CC(C[O])OC=CC(C)C + hydrogen atom, [H] | 4.643
C-H: [CH2]C(C)C=COC(C=C)CO + hydrogen atom, [H] | 4.422
C-C: [CH]=COC(C=C)CO + isopropyl radical, C[CH]C | 4.382
C-O: C=CC([O])CO + [CH]=CC(C)C | 4.343
C-C: vinyl radical, [CH]=C + CC(C)C=CO[CH]CO | 4.271
C-O: [CH2]C(C=C)OC=CC(C)C + hydroxyl radical, [OH] | 4.189
C-H: C=CC([CH]O)OC=CC(C)C + hydrogen atom, [H] | 4.170
C-H: C=C[C](CO)OC=CC(C)C + hydrogen atom, [H] | 3.664
C-H: C=CC(CO)OC=C[C](C)C + hydrogen atom, [H] | 3.584
C-C: C=CC(CO)OC=C[CH]C + methyl radical, [CH3] | 3.144
C-C: C=C[CH]OC=CC(C)C + [CH2]O | 3.079
C-O: C=C[CH]CO + CC(C)C=C[O] | 2.204

C=CC(CO)OC=CCN:

C-H: C=CC(CO)OC=[C]CN + hydrogen atom, [H] | 4.858
C-H: [CH]=CC(CO)OC=CCN + hydrogen atom, [H] | 4.812
C-H: C=[C]C(CO)OC=CCN + hydrogen atom, [H] | 4.798
O-H: C=CC(C[O])OC=CCN + hydrogen atom, [H] | 4.737
C-H: C=CC(CO)O[C]=CCN + hydrogen atom, [H] | 4.641
C-O: C=CC([O])CO + [CH]=CCN | 4.446
C-C: vinyl radical, [CH]=C + NCC=CO[CH]CO | 4.372
N-H: C=CC(CO)OC=CC[NH] + hydrogen atom, [H] | 4.369
C-O: [CH2]C(C=C)OC=CCN + hydroxyl radical, [OH] | 4.292
C-C: [CH]=COC(C=C)CO + [CH2]N | 4.229
C-H: C=CC([CH]O)OC=CCN + hydrogen atom, [H] | 4.054
C-H: C=C[C](CO)OC=CCN + hydrogen atom, [H] | 3.670
C-H: C=CC(CO)OC=C[CH]N + hydrogen atom, [H] | 3.407
C-C: C=C[CH]OC=CCN + [CH2]O | 3.191
C-N: [CH2]C=COC(C=C)CO + amino radical, [NH2] | 3.075
C-O: C=C[CH]CO + NCC=C[O] | 2.313